## Bond lengths and angles (computed, isolated molecules, atoms numbered as in the SMILES, hydrogens last)

### CN(C)[C@]1(CC[C@@H](F)C2CCC2)CCCN[C@H]1COC1CCC1

| bond | length (Å) |
| --- | --- |
| C1-N2 | 1.453 |
| N2-C3 | 1.452 |
| N2-C4 | 1.479 |
| C4-C5 | 1.546 |
| C5-C6 | 1.523 |
| C6-C7 | 1.515 |
| C7-F8 | 1.404 |
| C7-C9 | 1.504 |
| C9-C10 | 1.545 |
| C10-C11 | 1.545 |
| C11-C12 | 1.545 |
| C4-C13 | 1.543 |
| C13-C14 | 1.532 |
| C14-C15 | 1.518 |
| C15-N16 | 1.459 |
| N16-C17 | 1.461 |
| C17-C18 | 1.534 |
| C18-O19 | 1.415 |
| O19-C20 | 1.401 |
| C20-C21 | 1.544 |
| C21-C22 | 1.547 |
| C22-C23 | 1.546 |
| C17-C4 | 1.553 |
| C23-C20 | 1.529 |
| C12-C9 | 1.544 |
| C1-H24 | 1.086 |
| C1-H25 | 1.095 |
| C1-H26 | 1.090 |
| C3-H27 | 1.090 |
| C3-H28 | 1.088 |
| C3-H29 | 1.099 |
| C5-H30 | 1.091 |
| C5-H31 | 1.092 |
| C6-H32 | 1.089 |
| C6-H33 | 1.093 |
| C7-H34 | 1.094 |
| C9-H35 | 1.091 |
| C10-H36 | 1.091 |
| C10-H37 | 1.088 |
| C11-H38 | 1.087 |
| C11-H39 | 1.089 |
| C12-H40 | 1.091 |
| C12-H41 | 1.087 |
| C13-H42 | 1.091 |
| C13-H43 | 1.094 |
| C14-H44 | 1.092 |
| C14-H45 | 1.087 |
| C15-H46 | 1.090 |
| C15-H47 | 1.099 |
| N16-H48 | 1.012 |
| C17-H49 | 1.091 |
| C18-H50 | 1.098 |
| C18-H51 | 1.093 |
| C20-H52 | 1.097 |
| C21-H53 | 1.088 |
| C21-H54 | 1.090 |
| C22-H55 | 1.088 |
| C22-H56 | 1.086 |
| C23-H57 | 1.087 |
| C23-H58 | 1.089 |

| angle | value (degrees) |
| --- | --- |
| C1-N2-C3 | 109.3 |
| C1-N2-C4 | 119.0 |
| C3-N2-C4 | 114.9 |
| N2-C4-C5 | 107.0 |
| N2-C4-C13 | 111.0 |
| N2-C4-C17 | 112.8 |
| C5-C4-C13 | 107.6 |
| C5-C4-C17 | 108.9 |
| C13-C4-C17 | 109.3 |
| C4-C5-C6 | 114.4 |
| C5-C6-C7 | 113.2 |
| C6-C7-F8 | 108.7 |
| C6-C7-C9 | 114.8 |
| F8-C7-C9 | 108.1 |

### CN(C)[C@]1(CC[C@@H](F)C2CCC2)CCCN[C@@H]1COC1CCC1

| bond | length (Å) |
| --- | --- |
| C1-N2 | 1.452 |
| N2-C3 | 1.451 |
| N2-C4 | 1.478 |
| C4-C5 | 1.542 |
| C5-C6 | 1.524 |
| C6-C7 | 1.514 |
| C7-F8 | 1.402 |
| C7-C9 | 1.507 |
| C9-C10 | 1.547 |
| C10-C11 | 1.545 |
| C11-C12 | 1.545 |
| C4-C13 | 1.536 |
| C13-C14 | 1.525 |
| C14-C15 | 1.517 |
| C15-N16 | 1.456 |
| N16-C17 | 1.463 |
| C17-C18 | 1.533 |
| C18-O19 | 1.417 |
| O19-C20 | 1.399 |
| C20-C21 | 1.545 |
| C21-C22 | 1.546 |
| C22-C23 | 1.546 |
| C17-C4 | 1.558 |
| C23-C20 | 1.530 |
| C12-C9 | 1.545 |
| C1-H24 | 1.086 |
| C1-H25 | 1.091 |
| C1-H26 | 1.099 |
| C3-H27 | 1.086 |
| C3-H28 | 1.100 |
| C3-H29 | 1.091 |
| C5-H30 | 1.093 |
| C5-H31 | 1.088 |
| C6-H32 | 1.092 |
| C6-H33 | 1.092 |
| C7-H34 | 1.094 |
| C9-H35 | 1.092 |
| C10-H36 | 1.089 |
| C10-H37 | 1.088 |
| C11-H38 | 1.087 |
| C11-H39 | 1.089 |
| C12-H40 | 1.088 |
| C12-H41 | 1.088 |
| C13-H42 | 1.089 |
| C13-H43 | 1.094 |
| C14-H44 | 1.091 |
| C14-H45 | 1.091 |
| C15-H46 | 1.090 |
| C15-H47 | 1.102 |
| N16-H48 | 1.011 |
| C17-H49 | 1.092 |
| C18-H50 | 1.093 |
| C18-H51 | 1.099 |
| C20-H52 | 1.098 |
| C21-H53 | 1.088 |
| C21-H54 | 1.090 |
| C22-H55 | 1.086 |
| C22-H56 | 1.088 |
| C23-H57 | 1.090 |
| C23-H58 | 1.087 |

| angle | value (degrees) |
| --- | --- |
| C1-N2-C3 | 109.7 |
| C1-N2-C4 | 118.2 |
| C3-N2-C4 | 114.7 |
| N2-C4-C5 | 114.2 |
| N2-C4-C13 | 109.2 |
| N2-C4-C17 | 107.2 |
| C5-C4-C13 | 111.2 |
| C5-C4-C17 | 107.0 |
| C13-C4-C17 | 107.8 |
| C4-C5-C6 | 116.8 |
| C5-C6-C7 | 112.0 |
| C6-C7-F8 | 108.0 |
| C6-C7-C9 | 113.2 |
| F8-C7-C9 | 108.6 |

### CN(C)C1(CCCc2cc[nH]n2)CCCC1

| bond | length (Å) |
| --- | --- |
| C1-N2 | 1.453 |
| N2-C3 | 1.452 |
| N2-C4 | 1.478 |
| C4-C5 | 1.533 |
| C5-C6 | 1.521 |
| C6-C7 | 1.527 |
| C7-C8 | 1.497 |
| C8:C9 | 1.412 |
| C9:C10 | 1.376 |
| C10:N11 | 1.350 |
| N11:N12 | 1.346 |
| C4-C13 | 1.554 |
| C13-C14 | 1.528 |
| C14-C15 | 1.526 |
| C15-C16 | 1.529 |
| C16-C4 | 1.558 |
| N12:C8 | 1.332 |
| C1-H17 | 1.101 |
| C1-H18 | 1.089 |
| C1-H19 | 1.087 |
| C3-H20 | 1.086 |
| C3-H21 | 1.101 |
| C3-H22 | 1.089 |
| C5-H23 | 1.094 |
| C5-H24 | 1.093 |
| C6-H25 | 1.090 |
| C6-H26 | 1.090 |
| C7-H27 | 1.092 |
| C7-H28 | 1.092 |
| C9-H29 | 1.075 |
| C10-H30 | 1.075 |
| N11-H31 | 1.002 |
| C13-H32 | 1.088 |
| C13-H33 | 1.092 |
| C14-H34 | 1.092 |
| C14-H35 | 1.089 |
| C15-H36 | 1.093 |
| C15-H37 | 1.090 |
| C16-H38 | 1.090 |
| C16-H39 | 1.092 |

| angle | value (degrees) |
| --- | --- |
| C1-N2-C3 | 108.7 |
| C1-N2-C4 | 113.3 |
| C3-N2-C4 | 114.4 |
| N2-C4-C5 | 109.5 |
| N2-C4-C13 | 110.4 |
| N2-C4-C16 | 114.1 |
| C5-C4-C13 | 109.1 |
| C5-C4-C16 | 109.3 |
| C13-C4-C16 | 104.1 |
| C4-C5-C6 | 114.4 |
| C5-C6-C7 | 112.2 |
| C6-C7-C8 | 113.2 |
| C7-C8-C9 | 128.1 |
| C7-C8-N12 | 120.9 |

### CN(C)[C@]1(CCCn2ncnn2)CC[C@H]2CCCCC[C@@H]2C1

| bond | length (Å) |
| --- | --- |
| C1-N2 | 1.455 |
| N2-C3 | 1.454 |
| N2-C4 | 1.483 |
| C4-C5 | 1.539 |
| C5-C6 | 1.522 |
| C6-C7 | 1.522 |
| C7-N8 | 1.457 |
| N8:N9 | 1.324 |
| N9:C10 | 1.327 |
| C10:N11 | 1.346 |
| N11:N12 | 1.314 |
| C4-C13 | 1.535 |
| C13-C14 | 1.526 |
| C14-C15 | 1.528 |
| C15-C16 | 1.538 |
| C16-C17 | 1.531 |
| C17-C18 | 1.530 |
| C18-C19 | 1.526 |
| C19-C20 | 1.527 |
| C20-C21 | 1.533 |
| C21-C22 | 1.531 |
| C22-C4 | 1.541 |
| N12:N8 | 1.318 |
| C21-C15 | 1.530 |
| C1-H23 | 1.099 |
| C1-H24 | 1.087 |
| C1-H25 | 1.089 |
| C3-H26 | 1.089 |
| C3-H27 | 1.086 |
| C3-H28 | 1.100 |
| C5-H29 | 1.088 |
| C5-H30 | 1.093 |
| C6-H31 | 1.090 |
| C6-H32 | 1.089 |
| C7-H33 | 1.087 |
| C7-H34 | 1.087 |
| C10-H35 | 1.074 |
| C13-H36 | 1.091 |
| C13-H37 | 1.091 |
| C14-H38 | 1.094 |
| C14-H39 | 1.092 |
| C15-H40 | 1.098 |
| C16-H41 | 1.092 |
| C16-H42 | 1.093 |
| C17-H43 | 1.094 |
| C17-H44 | 1.092 |
| C18-H45 | 1.092 |
| C18-H46 | 1.095 |
| C19-H47 | 1.094 |
| C19-H48 | 1.092 |
| C20-H49 | 1.095 |
| C20-H50 | 1.093 |
| C21-H51 | 1.095 |
| C22-H52 | 1.093 |
| C22-H53 | 1.096 |

| angle | value (degrees) |
| --- | --- |
| C1-N2-C3 | 108.7 |
| C1-N2-C4 | 113.6 |
| C3-N2-C4 | 115.8 |
| N2-C4-C5 | 107.7 |
| N2-C4-C13 | 109.4 |
| N2-C4-C22 | 113.1 |
| C5-C4-C13 | 109.5 |
| C5-C4-C22 | 109.0 |
| C13-C4-C22 | 108.1 |
| C4-C5-C6 | 114.7 |
| C5-C6-C7 | 111.8 |
| C6-C7-N8 | 111.0 |
| C7-N8-N9 | 123.6 |
| C7-N8-N12 | 122.2 |